Bonds broken and formed (calculated, gas phase, 298.15 K, bond dissociation enthalpies in kcal/mol, ±0.6 kcal/mol)

CC(C)(C)CCCS + O (water) → CC(C)(C)CO + CCS: ΔH 11.2 kcal/mol
  broken: C-C in CC(C)(C)CCCS 88.1, O-H in O (water) 118.6
  formed: C-O in CC(C)(C)CO 94.9, C-H in CCS 100.6

CCCC=Cc1cccc(N)c1 + C (methane) → CC (ethane) + CCC=Cc1cccc(N)c1: ΔH 2.9 kcal/mol
  broken: C-C in CCCC=Cc1cccc(N)c1 89.7, C-H in C (methane) 104.7
  formed: C-C in CC (ethane) 90.0, C-H in CCC=Cc1cccc(N)c1 101.5

C#CC1CCC=CC1C(C)(C)C + O (water) → C#CO (hydroxyacetylene) + CC(C)(C)C1C=CCCC1: ΔH 19.7 kcal/mol
  broken: C-C in C#CC1CCC=CC1C(C)(C)C 121.9, O-H in O (water) 118.6
  formed: C-O in C#CO (hydroxyacetylene) 122.4, C-H in CC(C)(C)C1C=CCCC1 98.4